Bond dissociation enthalpies (calculated, gas phase, 298.15 K, ±0.02 eV)

CON1CCC(NC(C)=O)C1

bond,radicals formed,bond dissociation enthalpy (eV)
C-O,methyl radical ([CH3]) + CC(=O)NC1CCN([O])C1,2.334
N-O,methoxy radical (C[O]) + CC(=O)NC1CC[N]C1,2.313
C-N,CON1C[CH]CC1 + CC([NH])=O,4.158
C-N,CON1CCC([NH])C1 + acetyl radical (C[C]=O),4.218
C-C,CON1CCC(N[C]=O)C1 + methyl radical ([CH3]),3.818
C-H,[CH2]ON1CCC(NC(C)=O)C1 + hydrogen atom ([H]),4.206
C-H,CON1[CH]CC(NC(C)=O)C1 + hydrogen atom ([H]),4.104
C-H,CON1C[CH]C(NC(C)=O)C1 + hydrogen atom ([H]),4.272
C-H,CON1CC[C](NC(C)=O)C1 + hydrogen atom ([H]),4.094
N-H,CON1CCC([N]C(C)=O)C1 + hydrogen atom ([H]),4.645
C-H,[CH2]C(=O)NC1CCN(OC)C1 + hydrogen atom ([H]),4.268
C-H,CON1[CH]C(NC(C)=O)CC1 + hydrogen atom ([H]),4.091

CON1CCC(O)C1

bond,radicals formed,bond dissociation enthalpy (eV)
C-O,methyl radical ([CH3]) + [O]N1CCC(O)C1,2.346
N-O,methoxy radical (C[O]) + OC1CC[N]C1,2.313
C-O,CON1C[CH]CC1 + hydroxyl radical ([OH]),4.138
C-H,[CH2]ON1CCC(O)C1 + hydrogen atom ([H]),4.201
C-H,CON1[CH]CC(O)C1 + hydrogen atom ([H]),4.073
C-H,CON1C[CH]C(O)C1 + hydrogen atom ([H]),4.271
C-H,CON1CC[C](O)C1 + hydrogen atom ([H]),4.194
O-H,CON1CCC([O])C1 + hydrogen atom ([H]),4.579
C-H,CON1[CH]C(O)CC1 + hydrogen atom ([H]),4.067

CON1CCC(SC)C1

bond,radicals formed,bond dissociation enthalpy (eV)
C-O,methyl radical ([CH3]) + CSC1CCN([O])C1,2.311
N-O,methoxy radical (C[O]) + CSC1CC[N]C1,2.274
C-S,CON1C[CH]CC1 + C[S],3.091
C-S,CON1CCC([S])C1 + methyl radical ([CH3]),3.204
C-H,[CH2]ON1CCC(SC)C1 + hydrogen atom ([H]),4.175
C-H,CON1[CH]CC(SC)C1 + hydrogen atom ([H]),4.086
C-H,CON1C[CH]C(SC)C1 + hydrogen atom ([H]),4.245
C-H,CON1CC[C](SC)C1 + hydrogen atom ([H]),3.985
C-H,[CH2]SC1CCN(OC)C1 + hydrogen atom ([H]),4.061
C-H,CON1[CH]C(SC)CC1 + hydrogen atom ([H]),4.002